Reaction enthalpies from bond strengths (computed, gas phase, 298.15 K, bond dissociation enthalpies in kJ/mol, ±2 kJ/mol):

C#Cc1ccnc([N+](=O)[O-])n1 + hydrogen sulfide (S) → O=[N+]([O-])c1nccc(S)n1 + acetylene (C#C): ΔH 16 kJ/mol
  broken: C-C in C#Cc1ccnc([N+](=O)[O-])n1 556, S-H in hydrogen sulfide (S) 380
  formed: C-S in O=[N+]([O-])c1nccc(S)n1 363, C-H in acetylene (C#C) 557

C#Cc1nccc(C2CC2)n1 + hydrogen chloride (Cl) → C#Cc1ncc(Cl)c(C2CC2)n1 + hydrogen ([H][H]): ΔH 70 kJ/mol
  broken: C-H in C#Cc1nccc(C2CC2)n1 479, Cl-H in hydrogen chloride (Cl) 431
  formed: C-Cl in C#Cc1ncc(Cl)c(C2CC2)n1 405, H-H in hydrogen ([H][H]) 435